Reaction energies, computed (gas phase, 298.15 K, ±0.5 kcal/mol):

| reaction | type | ΔH (kcal/mol) | Gibbs energy of reaction (kcal/mol) |
| --- | --- | --- | --- |
| CSc1ccnc(F)n1 + O[N+](=O)[O-] (nitric acid) → CSc1cc([N+](=O)[O-])nc(F)n1 + O (water) | nitration of the aromatic ring with nitric acid | -25.2 | -23.8 |
| CSc1ccnc(F)n1 + ClCl (chlorine) → Fc1nccc(SCCl)n1 + Cl (hydrogen chloride) | chlorination of a saturated carbon | -24.8 | -24.0 |
| CSC=[N+]=[N-] + ClCl (chlorine) → [N-]=[N+]=CSCCl + Cl (hydrogen chloride) | chlorination of a saturated carbon | -27.3 | -26.7 |
| CSC=[N+]=[N-] + O (water) → CSCO + N#N (nitrogen) | exchange of diazo nitrogen for water | -57.4 | -56.5 |
| O=C(O)CC=CCl + C (methane) → C=CCl (vinyl chloride) + CCC(=O)O (propionic acid) | exchange of groups with methane | 4.1 | 2.2 |
| O=C(O)CC=CCl + O (water) → O=C(O)CC(O)CCl | addition of water to the C=C bond | -12.5 | -0.5 |